Molecules relaxed and distorted: calculated positions (Å); atoms in the order of the SMILES, hydrogens last

# C#CCCC(=S)CC(C)=O

Relaxed:
C1: at (2.98, -2.84, 1.72)
C2: at (2.65, -1.72, 1.46)
C3: at (2.22, -0.36, 1.11)
C4: at (1.02, -0.39, 0.18)
C5: at (0.51, 0.95, -0.27)
S6: at (1.18, 2.37, 0.13)
C7: at (-0.73, 0.90, -1.12)
C8: at (-2.00, 0.65, -0.31)
C9: at (-3.29, 0.84, -1.06)
O10: at (-1.97, 0.32, 0.86)
H11: at (3.29, -3.83, 1.97)
H12: at (3.04, 0.18, 0.64)
H13: at (1.97, 0.19, 2.02)
H14: at (1.25, -0.97, -0.72)
H15: at (0.18, -0.91, 0.66)
H16: at (-0.66, 0.08, -1.85)
H17: at (-0.85, 1.83, -1.67)
H18: at (-4.12, 0.51, -0.45)
H19: at (-3.41, 1.90, -1.29)
H20: at (-3.26, 0.31, -2.01)

2.48 eV higher:
C1: at (3.06, -2.87, 1.67)
C2: at (2.60, -1.70, 1.46)
C3: at (2.14, -0.45, 1.03)
C4: at (0.96, -0.42, 0.15)
C5: at (0.46, 0.95, -0.29)
S6: at (1.15, 2.39, 0.18)
C7: at (-0.74, 0.88, -1.14)
C8: at (-2.10, 0.58, -0.33)
C9: at (-3.28, 0.85, -1.02)
O10: at (-1.79, 0.36, 0.93)
H11: at (3.29, -3.82, 1.88)
H12: at (3.04, 0.16, 0.57)
H13: at (1.98, 0.32, 1.99)
H14: at (1.25, -0.89, -0.74)
H15: at (0.19, -0.85, 0.65)
H16: at (-0.82, 0.03, -1.82)
H17: at (-0.85, 1.82, -1.70)
H18: at (-4.22, 0.42, -0.61)
H19: at (-3.35, 1.79, -1.27)
H20: at (-3.28, 0.35, -1.98)

# CCN(C=O)Cc1ccc(Cl)cc1

Relaxed:
C1: at (-2.13, 2.30, 0.36)
C2: at (-0.67, 1.97, 0.09)
N3: at (-0.49, 1.12, -1.07)
C4: at (0.15, 1.57, -2.17)
O5: at (0.44, 0.89, -3.14)
C6: at (-0.84, -0.29, -0.97)
C7: at (0.13, -1.05, -0.11)
C8: at (-0.26, -1.62, 1.10)
C9: at (0.64, -2.31, 1.90)
C10: at (1.96, -2.42, 1.48)
Cl11: at (3.10, -3.27, 2.46)
C12: at (2.38, -1.86, 0.28)
C13: at (1.47, -1.18, -0.51)
H14: at (-2.72, 1.41, 0.56)
H15: at (-2.57, 2.82, -0.49)
H16: at (-2.21, 2.95, 1.24)
H17: at (-0.11, 2.89, -0.07)
H18: at (-0.23, 1.47, 0.96)
H19: at (0.39, 2.64, -2.11)
H20: at (-1.85, -0.38, -0.57)
H21: at (-0.83, -0.68, -1.99)
H22: at (-1.29, -1.54, 1.42)
H23: at (0.34, -2.76, 2.83)
H24: at (3.41, -1.96, -0.03)
H25: at (1.78, -0.74, -1.45)

0.96 eV higher:
C1: at (-2.04, 2.20, 0.54)
C2: at (-0.67, 1.97, 0.09)
N3: at (-0.49, 1.12, -1.07)
C4: at (0.15, 1.57, -2.17)
O5: at (0.44, 0.89, -3.14)
C6: at (-0.84, -0.29, -0.97)
C7: at (0.13, -1.05, -0.11)
C8: at (-0.26, -1.62, 1.10)
C9: at (0.64, -2.31, 1.90)
C10: at (1.96, -2.42, 1.48)
Cl11: at (3.10, -3.27, 2.46)
C12: at (2.38, -1.86, 0.28)
C13: at (1.47, -1.18, -0.51)
H14: at (-2.72, 1.41, 0.56)
H15: at (-2.57, 2.82, -0.49)
H16: at (-2.21, 2.95, 1.24)
H17: at (-0.11, 2.89, -0.07)
H18: at (-0.23, 1.47, 0.96)
H19: at (0.39, 2.64, -2.11)
H20: at (-1.85, -0.38, -0.57)
H21: at (-0.83, -0.68, -1.99)
H22: at (-1.29, -1.54, 1.42)
H23: at (0.34, -2.76, 2.83)
H24: at (3.41, -1.96, -0.03)
H25: at (1.78, -0.74, -1.45)